Computed reaction energies (isolated molecules, 298.15 K, ±0.04 eV):

reaction,type,ΔH (eV),Gibbs energy of reaction (eV)
CCCN(C=O)Cc1ccc(C(F)(F)F)cc1Cl + Cl = CCCN(C=O)Cc1ccc(C(F)(F)F)cc1 + ClCl,reverse of the chlorination of the aromatic ring,1.243,1.218
CCCN(C=O)Cc1ccc(C(F)(F)F)cc1[N+](=O)[O-] + O = CCCN(C=O)Cc1ccc(C(F)(F)F)cc1 + O[N+](=O)[O-],reverse of the nitration of the aromatic ring with nitric acid,1.137,1.063
CCCN(C=O)Cc1ccc(C(F)(F)F)c([N+](=O)[O-])c1 + O = CCCN(C=O)Cc1ccc(C(F)(F)F)cc1 + O[N+](=O)[O-],reverse of the nitration of the aromatic ring with nitric acid,0.964,0.878
CC(Cl)CN(C=O)Cc1ccc(C(F)(F)F)cc1 + Cl = CCCN(C=O)Cc1ccc(C(F)(F)F)cc1 + ClCl,reverse of the chlorination of a saturated carbon,1.360,1.326
CCCNCc1ccc(C(F)(F)F)cc1 + O=CO = CCCN(C=O)Cc1ccc(C(F)(F)F)cc1 + O,reverse of the hydrolysis of the C(=O)-N bond,-0.410,-0.329
CCC + CN(C=O)Cc1ccc(C(F)(F)F)cc1 = CCCN(C=O)Cc1ccc(C(F)(F)F)cc1 + C,reverse of the exchange of groups with methane,-0.215,-0.105
O=CN(CCCCl)Cc1ccc(C(F)(F)F)cc1 + Cl = CCCN(C=O)Cc1ccc(C(F)(F)F)cc1 + ClCl,reverse of the chlorination of a saturated carbon,1.240,1.204
CCCN(C=O)Cc1ccc(C)cc1 + FC(F)F = CCCN(C=O)Cc1ccc(C(F)(F)F)cc1 + C,reverse of the exchange of groups with methane,-0.241,-0.126
CC(C)(C)CNS(=O)(=O)c1cc(Br)ccc1Cl + Cl = CC(C)(C)CNS(=O)(=O)c1cccc(Br)c1 + ClCl,reverse of the chlorination of the aromatic ring,1.150,1.111
CC(C)(C)CNS(=O)(=O)c1cc(Br)ccc1[N+](=O)[O-] + O = CC(C)(C)CNS(=O)(=O)c1cccc(Br)c1 + O[N+](=O)[O-],reverse of the nitration of the aromatic ring with nitric acid,1.043,0.966
CC + CC(C)CNS(=O)(=O)c1cccc(Br)c1 = CC(C)(C)CNS(=O)(=O)c1cccc(Br)c1 + C,reverse of the exchange of groups with methane,-0.235,-0.167
CC(C)(C)CNS(=O)(=O)c1cccc(Cl)c1 + Br = CC(C)(C)CNS(=O)(=O)c1cccc(Br)c1 + Cl,reverse of the exchange of bromine for chlorine,-0.046,-0.040
CC(C)(CCl)CNS(=O)(=O)c1cccc(Br)c1 + Cl = CC(C)(C)CNS(=O)(=O)c1cccc(Br)c1 + ClCl,reverse of the chlorination of a saturated carbon,1.285,1.240
CC(C)(C)CNS(=O)(=O)c1ccc([N+](=O)[O-])c(Br)c1 + O = CC(C)(C)CNS(=O)(=O)c1cccc(Br)c1 + O[N+](=O)[O-],reverse of the nitration of the aromatic ring with nitric acid,0.945,0.884
CC(C)C + CCNS(=O)(=O)c1cccc(Br)c1 = CC(C)(C)CNS(=O)(=O)c1cccc(Br)c1 + C,reverse of the exchange of groups with methane,-0.246,-0.130
CC(C)(C)C(Cl)NS(=O)(=O)c1cccc(Br)c1 + Cl = CC(C)(C)CNS(=O)(=O)c1cccc(Br)c1 + ClCl,reverse of the chlorination of a saturated carbon,1.373,1.328
FC(F)(F)n1cc(Cl)nn1 + Cl = FC(F)(F)n1ccnn1 + ClCl,reverse of the chlorination of the aromatic ring,1.074,1.051
O=[N+]([O-])c1cn(C(F)(F)F)nn1 + O = FC(F)(F)n1ccnn1 + O[N+](=O)[O-],reverse of the nitration of the aromatic ring with nitric acid,0.930,0.873
FC(F)(F)n1nncc1Cl + Cl = FC(F)(F)n1ccnn1 + ClCl,reverse of the chlorination of the aromatic ring,0.948,0.919
O=[N+]([O-])c1cnnn1C(F)(F)F + O = FC(F)(F)n1ccnn1 + O[N+](=O)[O-],reverse of the nitration of the aromatic ring with nitric acid,0.666,0.586